## Enthalpies of homolysis, calculated (isolated molecules, 298.15 K, machine-learned potential, ±0.5 kcal/mol)

### C#CCP

{"bond": "C-H", "radicals_formed": "[C]#CCP + hydrogen atom, [H]", "enthalpy_of_homolysis_kcal_per_mol": 132.1}
{"bond": "C-C", "radicals_formed": "[C]#C + [CH2]P", "enthalpy_of_homolysis_kcal_per_mol": 120.7}
{"bond": "C-H", "radicals_formed": "C#C[CH]P + hydrogen atom, [H]", "enthalpy_of_homolysis_kcal_per_mol": 87.1}
{"bond": "P-H", "radicals_formed": "C#CC[PH] + hydrogen atom, [H]", "enthalpy_of_homolysis_kcal_per_mol": 81.9}
{"bond": "C-P", "radicals_formed": "C#C[CH2] + [PH2]", "enthalpy_of_homolysis_kcal_per_mol": 59.7}

### NCN1CC(O)CC1=O

{"bond": "O-H", "radicals_formed": "NCN1CC([O])CC1=O + hydrogen atom, [H]", "enthalpy_of_homolysis_kcal_per_mol": 106.4}
{"bond": "N-H", "radicals_formed": "[NH]CN1CC(O)CC1=O + hydrogen atom, [H]", "enthalpy_of_homolysis_kcal_per_mol": 101.3}
{"bond": "C-H", "radicals_formed": "NCN1CC(O)[CH]C1=O + hydrogen atom, [H]", "enthalpy_of_homolysis_kcal_per_mol": 97.2}
{"bond": "C-H", "radicals_formed": "NCN1C[C](O)CC1=O + hydrogen atom, [H]", "enthalpy_of_homolysis_kcal_per_mol": 95.2}
{"bond": "C-O", "radicals_formed": "NCN1C[CH]CC1=O + hydroxyl radical, [OH]", "enthalpy_of_homolysis_kcal_per_mol": 93.8}
{"bond": "C-H", "radicals_formed": "N[CH]N1CC(O)CC1=O + hydrogen atom, [H]", "enthalpy_of_homolysis_kcal_per_mol": 92.9}
{"bond": "C-H", "radicals_formed": "NCN1[CH]C(O)CC1=O + hydrogen atom, [H]", "enthalpy_of_homolysis_kcal_per_mol": 92.1}
{"bond": "C-N", "radicals_formed": "[CH2]N + O=C1CC(O)C[N]1", "enthalpy_of_homolysis_kcal_per_mol": 90.9}
{"bond": "C-N", "radicals_formed": "amino radical, [NH2] + [CH2]N1CC(O)CC1=O", "enthalpy_of_homolysis_kcal_per_mol": 81.4}

### N#CCNC(=O)NCS

{"bond": "C-C", "radicals_formed": "[C]#N + [CH2]NC(=O)NCS", "enthalpy_of_homolysis_kcal_per_mol": 110.3}
{"bond": "N-H", "radicals_formed": "N#CC[N]C(=O)NCS + hydrogen atom, [H]", "enthalpy_of_homolysis_kcal_per_mol": 102.9}
{"bond": "N-H", "radicals_formed": "N#CCNC(=O)[N]CS + hydrogen atom, [H]", "enthalpy_of_homolysis_kcal_per_mol": 102.7}
{"bond": "C-N", "radicals_formed": "N#CCN[C]=O + [NH]CS", "enthalpy_of_homolysis_kcal_per_mol": 96.0}
{"bond": "C-N", "radicals_formed": "N#CC[NH] + O=[C]NCS", "enthalpy_of_homolysis_kcal_per_mol": 95.5}
{"bond": "C-H", "radicals_formed": "N#CCNC(=O)N[CH]S + hydrogen atom, [H]", "enthalpy_of_homolysis_kcal_per_mol": 93.2}
{"bond": "S-H", "radicals_formed": "N#CCNC(=O)NC[S] + hydrogen atom, [H]", "enthalpy_of_homolysis_kcal_per_mol": 88.2}
{"bond": "C-N", "radicals_formed": "N#CCNC([NH])=O + [CH2]S", "enthalpy_of_homolysis_kcal_per_mol": 86.9}
{"bond": "C-H", "radicals_formed": "N#C[CH]NC(=O)NCS + hydrogen atom, [H]", "enthalpy_of_homolysis_kcal_per_mol": 86.5}
{"bond": "C-N", "radicals_formed": "[CH2]C#N + [NH]C(=O)NCS", "enthalpy_of_homolysis_kcal_per_mol": 80.6}
{"bond": "C-S", "radicals_formed": "[CH2]NC(=O)NCC#N + sulfanyl radical, [SH]", "enthalpy_of_homolysis_kcal_per_mol": 69.7}